## Conformers, calculated (gas phase, atoms numbered as in the SMILES, hydrogens last, ±0.1 kcal/mol)

### C=Cc1cccc(/C=C/CF)c1

| conformer | shape | ΔE (kcal/mol) |
| --- | --- | --- |
| 1 | C1-C2-C3-C4 0°; C6-C7-C8-C9 170°; C8-C9-C10-F11 120° | 0.00 |
| 2 | C1-C2-C3-C4 177°; C6-C7-C8-C9 -10°; C8-C9-C10-F11 121° | 0.00 |
| 3 | C1-C2-C3-C4 -2°; C6-C7-C8-C9 -11°; C8-C9-C10-F11 122° | 0.06 |
| 4 | C1-C2-C3-C4 -171°; C6-C7-C8-C9 165°; C8-C9-C10-F11 121° | 0.11 |
| 5 | C1-C2-C3-C4 2°; C6-C7-C8-C9 -13°; C8-C9-C10-F11 0° | 0.27 |

### C=Cc1cccc(/C=C\CF)c1

| conformer | shape | ΔE (kcal/mol) |
| --- | --- | --- |
| 1 | C1-C2-C3-C4 -172°; C6-C7-C8-C9 144°; C8-C9-C10-F11 94° | 0.00 |
| 2 | C1-C2-C3-C4 -7°; C6-C7-C8-C9 143°; C8-C9-C10-F11 95° | 0.34 |
| 3 | C1-C2-C3-C4 174°; C6-C7-C8-C9 145°; C8-C9-C10-F11 -144° | 0.47 |
| 4 | C1-C2-C3-C4 -14°; C6-C7-C8-C9 39°; C8-C9-C10-F11 -96° | 0.48 |

### C=Cc1cccc(/C=C/CNC(C)=O)c1

| conformer | shape | ΔE (kcal/mol) |
| --- | --- | --- |
| 1 | C1-C2-C3-C4 172°; C6-C7-C8-C9 -7°; C8-C9-C10-N11 120°; C9-C10-N11-C12 118°; C10-N11-C12-C13 -179° | 0.00 |
| 2 | C1-C2-C3-C4 1°; C6-C7-C8-C9 -8°; C8-C9-C10-N11 -122°; C9-C10-N11-C12 -85°; C10-N11-C12-C13 176° | 0.05 |
| 3 | C1-C2-C3-C4 -171°; C6-C7-C8-C9 165°; C8-C9-C10-N11 120°; C9-C10-N11-C12 101°; C10-N11-C12-C13 -176° | 0.07 |
| 4 | C1-C2-C3-C4 170°; C6-C7-C8-C9 166°; C8-C9-C10-N11 120°; C9-C10-N11-C12 113°; C10-N11-C12-C13 -178° | 0.10 |
| 5 | C1-C2-C3-C4 167°; C6-C7-C8-C9 170°; C8-C9-C10-N11 121°; C9-C10-N11-C12 137°; C10-N11-C12-C13 177° | 0.24 |

### C=Cc1cccc(/C=C\CNC(C)=O)c1

| conformer | shape | ΔE (kcal/mol) |
| --- | --- | --- |
| 1 | C1-C2-C3-C4 -166°; C6-C7-C8-C9 147°; C8-C9-C10-N11 -40°; C9-C10-N11-C12 136°; C10-N11-C12-C13 -171° | 0.00 |
| 2 | C1-C2-C3-C4 -177°; C6-C7-C8-C9 137°; C8-C9-C10-N11 131°; C9-C10-N11-C12 -88°; C10-N11-C12-C13 174° | 0.35 |
| 3 | C1-C2-C3-C4 2°; C6-C7-C8-C9 139°; C8-C9-C10-N11 128°; C9-C10-N11-C12 -97°; C10-N11-C12-C13 176° | 1.22 |
| 4 | C1-C2-C3-C4 7°; C6-C7-C8-C9 142°; C8-C9-C10-N11 123°; C9-C10-N11-C12 -106°; C10-N11-C12-C13 176° | 1.24 |
| 5 | C1-C2-C3-C4 -175°; C6-C7-C8-C9 141°; C8-C9-C10-N11 -135°; C9-C10-N11-C12 -87°; C10-N11-C12-C13 177° | 1.36 |

### C=Cc1cccc(/C=C/CS(C)(=O)=O)c1

| conformer | shape | ΔE (kcal/mol) |
| --- | --- | --- |
| 1 | C1-C2-C3-C4 6°; C6-C7-C8-C9 -166°; C8-C9-C10-S11 117°; C9-C10-S11-C12 -65° | 0.00 |
| 2 | C1-C2-C3-C4 -178°; C6-C7-C8-C9 16°; C8-C9-C10-S11 118°; C9-C10-S11-C12 -66° | 0.06 |
| 3 | C1-C2-C3-C4 -179°; C6-C7-C8-C9 -161°; C8-C9-C10-S11 116°; C9-C10-S11-C12 -66° | 0.07 |
| 4 | C1-C2-C3-C4 -10°; C6-C7-C8-C9 1°; C8-C9-C10-S11 116°; C9-C10-S11-C12 -64° | 0.11 |
| 5 | C1-C2-C3-C4 -171°; C6-C7-C8-C9 168°; C8-C9-C10-S11 116°; C9-C10-S11-C12 -65° | 0.20 |

### C=Cc1cccc(/C=C\CSC)c1

| conformer | shape | ΔE (kcal/mol) |
| --- | --- | --- |
| 1 | C1-C2-C3-C4 -178°; C6-C7-C8-C9 142°; C8-C9-C10-S11 102°; C9-C10-S11-C12 178° | 0.00 |
| 2 | C1-C2-C3-C4 173°; C6-C7-C8-C9 131°; C8-C9-C10-S11 -110°; C9-C10-S11-C12 67° | 0.37 |
| 3 | C1-C2-C3-C4 -3°; C6-C7-C8-C9 -132°; C8-C9-C10-S11 111°; C9-C10-S11-C12 -68° | 0.44 |
| 4 | C1-C2-C3-C4 9°; C6-C7-C8-C9 -132°; C8-C9-C10-S11 110°; C9-C10-S11-C12 -67° | 0.44 |
| 5 | C1-C2-C3-C4 -172°; C6-C7-C8-C9 51°; C8-C9-C10-S11 109°; C9-C10-S11-C12 -67° | 0.47 |